## Calculated proton affinities (gas phase, 298.15 K, ±0.5 kcal/mol)

### Cc1ccc(C(C=O)CC2CCC2)cc1

ion formed: atom, proton affinity (kcal/mol)
Cc1ccc(C(C=[OH+])CC2CCC2)cc1: O, 200.7

### N#CC(C=O)CF

[NH+]#CC(C=O)CF: N, 180.7
N#CC(C=[OH+])CF: O, 172.6

### N#CC(C=O)COC(F)(F)F

[NH+]#CC(C=O)COC(F)(F)F: N, 182.4
N#CC(C=[OH+])COC(F)(F)F: O, 173.6

### N#CCC(C=O)CC1CC1

[NH+]#CCC(C=O)CC1CC1: N, 194.9
N#CCC(C=[OH+])CC1CC1: O, 187.4

### N#CCC(C=O)COC(F)(F)F

[NH+]#CCC(C=O)COC(F)(F)F: N, 185.8
N#CCC(C=[OH+])COC(F)(F)F: O, 178.8

### N#CCC(C=O)Cc1ccccc1

[NH+]#CCC(C=O)Cc1ccccc1: N, 199.2
N#CCC(C=[OH+])Cc1ccccc1: O, 188.4

### N#CCCC(C=O)Cc1ccccc1

N#CCCC(C=[OH+])Cc1ccccc1: O, 195.9
[NH+]#CCCC(C=O)Cc1ccccc1: N, 193.7

### N#CCCC([SiH3])C=O

N#CCCC([SiH3])C=[OH+]: O, 196.9
[NH+]#CCCC([SiH3])C=O: N, 192.3